**Electron affinities of radicals (calculated, gas phase, 298.15 K, ±0.6 kcal/mol)**

radical: anion | electron affinity (kcal/mol)
[CH2]C(=O)Nc1cncc(C(=O)O)c1: [CH2-]C(=O)Nc1cncc(C(=O)O)c1 | 52.1
CC(=O)[N]c1cncc(C(=O)O)c1: CC(=O)[N-]c1cncc(C(=O)O)c1 | 74.8
CC(=O)Nc1cncc(C([O])=O)c1: CC(=O)Nc1cncc(C(=O)[O-])c1 | 90.8
[CH2]C(=O)Nc1cncc(C(C)(C)C)c1: [CH2-]C(=O)Nc1cncc(C(C)(C)C)c1 | 46.5
CC(=O)[N]c1cncc(C(C)(C)C)c1: CC(=O)[N-]c1cncc(C(C)(C)C)c1 | 66.9